**Enthalpies of isomers of C11H19N, calculated (gas phase, 298.15 K, ±0.5 kcal/mol)**

| isomer | relative enthalpy (kcal/mol) |
| --- | --- |
| CC(C)(C)[C@@H]1CC[C@H](C#N)CC1 | 0.0 |
| CC(C)[C@@H]1CC[C@@H](CC#N)CC1 | 0.4 |